## Reaction energies, calculated (gas phase, 298.15 K, ±3 kJ/mol)

{"reaction": "O=C(O)CCCCO + C (methane) = CCCCCO + O=CO (formic acid)", "type": "exchange of groups with methane", "delta_h_kj_per_mol": 51.3}
{"reaction": "O=C(O)CCCCO + ClCl (chlorine) = O=C(O)CCCC(O)Cl + Cl (hydrogen chloride)", "type": "chlorination of a saturated carbon", "delta_h_kj_per_mol": -140.7}
{"reaction": "O=C(O)CCCCO = C=CCCC(=O)O + O (water)", "type": "loss of water", "delta_h_kj_per_mol": 43.3}
{"reaction": "O=C(O)CCCCO = CCCCO (1-butanol) + O=C=O (carbon dioxide)", "type": "loss of carbon dioxide", "delta_h_kj_per_mol": -18.1}
{"reaction": "O=C(O)CCCCO = O=CCCCC(=O)O + [H][H] (hydrogen)", "type": "loss of hydrogen from the alcohol", "delta_h_kj_per_mol": 73.6}
{"reaction": "O=C(O)CCCCO + ClCl (chlorine) = O=C(O)CC(Cl)CCO + Cl (hydrogen chloride)", "type": "chlorination of a saturated carbon", "delta_h_kj_per_mol": -124.2}
{"reaction": "O=C(O)CCCCO + CO (methanol) = COC(=O)CCCCO + O (water)", "type": "esterification with methanol", "delta_h_kj_per_mol": -12.2}
{"reaction": "O=C(O)CCCCO + CN (methylamine) = CNC(=O)CCCCO + O (water)", "type": "condensation of the acid with methylamine", "delta_h_kj_per_mol": -31.0}
{"reaction": "Clc1ccncn1 + O[N+](=O)[O-] (nitric acid) = O=[N+]([O-])c1cncnc1Cl + O (water)", "type": "nitration of the aromatic ring with nitric acid", "delta_h_kj_per_mol": -82.8}
{"reaction": "Clc1ccncn1 + ClCl (chlorine) = Clc1cc(Cl)ncn1 + Cl (hydrogen chloride)", "type": "chlorination of the aromatic ring", "delta_h_kj_per_mol": -124.9}
{"reaction": "Clc1ccncn1 + O[N+](=O)[O-] (nitric acid) = O=[N+]([O-])c1cc(Cl)ncn1 + O (water)", "type": "nitration of the aromatic ring with nitric acid", "delta_h_kj_per_mol": -104.6}
{"reaction": "Clc1ccncn1 + ClCl (chlorine) = Clc1cncnc1Cl + Cl (hydrogen chloride)", "type": "chlorination of the aromatic ring", "delta_h_kj_per_mol": -108.1}
{"reaction": "C=Cc1cccc(OCC(=O)O)c1 + Cl (hydrogen chloride) = O=C(O)COc1cccc(CCCl)c1", "type": "addition of hydrogen chloride to the C=C bond", "delta_h_kj_per_mol": -55.6}
{"reaction": "C=Cc1cccc(OCC(=O)O)c1 + BrBr (bromine) = O=C(O)COc1cccc(C(Br)CBr)c1", "type": "addition of bromine to the C=C bond", "delta_h_kj_per_mol": -112.2}
{"reaction": "C=Cc1cccc(OCC(=O)O)c1 + ClCl (chlorine) = C=Cc1cccc(OCC(=O)O)c1Cl + Cl (hydrogen chloride)", "type": "chlorination of the aromatic ring", "delta_h_kj_per_mol": -114.0}
{"reaction": "C=Cc1cccc(OCC(=O)O)c1 + C (methane) = C=Cc1cccc(OC)c1 + CC(=O)O (acetic acid)", "type": "exchange of groups with methane", "delta_h_kj_per_mol": 0.4}
{"reaction": "C=Cc1cccc(OCC(=O)O)c1 + ClCl (chlorine) = C=Cc1cc(Cl)cc(OCC(=O)O)c1 + Cl (hydrogen chloride)", "type": "chlorination of the aromatic ring", "delta_h_kj_per_mol": -123.0}
{"reaction": "C=Cc1cccc(OCC(=O)O)c1 + O (water) = O=C(O)COc1cccc(CCO)c1", "type": "addition of water to the C=C bond", "delta_h_kj_per_mol": -32.9}
{"reaction": "C=Cc1cccc(OCC(=O)O)c1 + ClCl (chlorine) = C=Cc1cccc(OC(Cl)C(=O)O)c1 + Cl (hydrogen chloride)", "type": "chlorination of a saturated carbon", "delta_h_kj_per_mol": -113.4}
{"reaction": "C=Cc1cccc(OCC(=O)O)c1 + C=CC=C (1,3-butadiene) = O=C(O)COc1cccc(C2CC=CCC2)c1", "type": "Diels-Alder reaction with 1,3-butadiene", "delta_h_kj_per_mol": -157.3}